Conformers, computed (isolated molecules, atoms numbered as in the SMILES, hydrogens last, from a machine-learned potential, ±0.1 kcal/mol):

CC(C)(C)/C(=C\c1cc[nH]n1)[C@H]1CCC[C@@H]1S(C)(=O)=O:

conformer: shape, relative energy (kcal/mol)
1: C1-C2-C5-C6 131°; C5-C6-C7-C8 -109°; C2-C5-C12-C13 103°; C15-C16-S17-C18 73°, 0.00
2: C1-C2-C5-C6 25°; C5-C6-C7-C8 -115°; C2-C5-C12-C13 94°; C15-C16-S17-C18 171°, 0.12
3: C1-C2-C5-C6 163°; C5-C6-C7-C8 -123°; C2-C5-C12-C13 162°; C15-C16-S17-C18 73°, 0.57
4: C1-C2-C5-C6 -38°; C5-C6-C7-C8 119°; C2-C5-C12-C13 -75°; C15-C16-S17-C18 -179°, 0.79
5: C1-C2-C5-C6 76°; C5-C6-C7-C8 -77°; C2-C5-C12-C13 104°; C15-C16-S17-C18 72°, 1.20

C#C[C@H]1CCC=C[C@H]1c1ccc([N+](=O)[O-])cc1:

1: C7-C8-C9-C10 -146°; C11-C12-N13-O14 -180°, 0.00
2: C7-C8-C9-C10 -144°; C11-C12-N13-O14 -180°, 0.16
3: C7-C8-C9-C10 -57°; C11-C12-N13-O14 -1°, 2.91

C#C[C@H]1CCC=C[C@@H]1c1ccc([N+](=O)[O-])cc1:

1: C7-C8-C9-C10 -45°; C11-C12-N13-O14 -1°, 0.00
2: C7-C8-C9-C10 -27°; C11-C12-N13-O14 0°, 0.73

CN(C)c1cccc(CC(=O)[C@@H]2C[C@H](C)C2)n1:

1: C1-N2-C4-C5 -164°; C7-C8-C9-C10 84°; C8-C9-C10-O11 -133°; C9-C10-C12-C13 -90°, 0.00
2: C1-N2-C4-C5 16°; C7-C8-C9-C10 86°; C8-C9-C10-O11 -130°; C9-C10-C12-C13 -91°, 0.06
3: C1-N2-C4-C5 16°; C7-C8-C9-C10 86°; C8-C9-C10-O11 -126°; C9-C10-C12-C13 -91°, 0.09
4: C1-N2-C4-C5 -166°; C7-C8-C9-C10 -123°; C8-C9-C10-O11 -132°; C9-C10-C12-C13 -99°, 0.50
5: C1-N2-C4-C5 -15°; C7-C8-C9-C10 -124°; C8-C9-C10-O11 -140°; C9-C10-C12-C13 165°, 0.93